Calculated electron affinities of radicals (gas phase, 298.15 K, from a machine-learned potential, ±0.5 kcal/mol)

radical: anion; electron affinity (kcal/mol)
[CH2]C(=O)CCNC(C)=O: [CH2-]C(=O)CCNC(C)=O; 56.2
CC(=O)[CH]CNC(C)=O: CC(=O)[CH-]CNC(C)=O; 54.6
CC(=O)CC[N]C(C)=O: CC(=O)CC[N-]C(C)=O; 68.2
[CH2]C(=O)NCCC(C)=O: [CH2-]C(=O)NCCC(C)=O; 39.3
[CH2]C(=O)CNC(=O)CO: [CH2-]C(=O)CNC(=O)CO; 59.2
CC(=O)C[N]C(=O)CO: CC(=O)C[N-]C(=O)CO; 79.9
CC(=O)CNC(=O)[CH]O: CC(=O)CNC(=O)[CH-]O; 30.1
CC(=O)CNC(=O)C[O]: CC(=O)CNC(=O)C[O-]; 65.3